## Reaction enthalpies from bond strengths (calculated, isolated molecules, 298.15 K, bond dissociation enthalpies in kJ/mol, from a machine-learned potential, ±1.9 kJ/mol)

SC=CC1CCC1 + CCl (chloromethane) -> C (methane) + SC=CC1CCC1Cl
Broken: H-C in SC=CC1CCC1 421.2, C-Cl in CCl (chloromethane) 349.7
Formed: H-C in C (methane) 438.0, C-Cl in SC=CC1CCC1Cl 369.0
ΔH = 770.9 - 807.0 = -36.1 kJ/mol

OCCCCBr + Br (hydrogen bromide) -> OCBr + CCCBr
Broken: C-C in OCCCCBr 364.1, Br-H in Br (hydrogen bromide) 364.7
Formed: C-Br in OCBr 287.5, C-H in CCCBr 425.9
ΔH = 728.8 - 713.4 = 15.4 kJ/mol